# Heats of reaction, computed (gas phase, 298.15 K, from a machine-learned potential, ±3 kJ/mol)

| reaction | type | heat of reaction (kJ/mol) | ΔG (kJ/mol) |
| --- | --- | --- | --- |
| CN(C)c1ccc(-c2cccs2)[nH]1 + ClCl (chlorine) = CN(C)c1cc(Cl)c(-c2cccs2)[nH]1 + Cl (hydrogen chloride) | chlorination of the aromatic ring | -118.2 | -115.6 |
| CN(C)c1ccc(-c2cccs2)[nH]1 + O[N+](=O)[O-] (nitric acid) = CN(C)c1[nH]c(-c2cccs2)cc1[N+](=O)[O-] + O (water) | nitration of the aromatic ring with nitric acid | -127.4 | -120.1 |
| CN(C)c1ccc(C#N)[nH]1 + ClCl (chlorine) = CN(C)c1[nH]c(C#N)cc1Cl + Cl (hydrogen chloride) | chlorination of the aromatic ring | -106.4 | -104.4 |
| CN(C)c1ccc(C#N)[nH]1 + O (water) = CN(C)c1ccc(C(N)=O)[nH]1 | addition of water to the C≡N bond | -90.1 | -42.8 |